## Effects of one substituent (computed, gas phase, 298.15 K, from a machine-learned potential, ±2 kJ/mol)

### Bond dissociation enthalpy

substituent	molecule	product	bond dissociation enthalpy (kJ/mol)
methoxycarbonyl	COC(=O)CSSCC(C)(C)C	COC(=O)CS[S] + [CH2]C(C)(C)C	258
methylsulfonyl	CC(C)(C)CSSCS(C)(=O)=O	[CH2]C(C)(C)C + CS(=O)(=O)CS[S]	262
methoxy	COCSSCC(C)(C)C	COCS[S] + [CH2]C(C)(C)C	258
fluoromethyl	CC(C)(C)CSSCCF	[CH2]C(C)(C)C + FCCS[S]	252
mercapto	CC(C)(C)CSSCS	[CH2]C(C)(C)C + [S]SCS	250

### Deprotonation enthalpy

substituent	molecule	product	deprotonation enthalpy (kJ/mol)
carbamoyl	NC(=O)CCCC(N)=O	NC(=O)[CH-]CCC(N)=O	1505
methylsulfonyl	CS(=O)(=O)CCCC(N)=O	CS(=O)(=O)[CH-]CCC(N)=O	1504
carboxy	NC(=O)CCCC(=O)O	NC(=O)CC[CH-]C(=O)O	1478
acetyl	CC(=O)CCCC(N)=O	CC(=O)[CH-]CCC(N)=O	1461
nitro	NC(=O)CCC[N+](=O)[O-]	NC(=O)CC[CH-][N+](=O)[O-]	1430

### Proton affinity

substituent	molecule	product	proton affinity (kJ/mol)
4-cyanophenyl	N#Cc1ccc(C(=O)C(=O)CO)cc1	N#Cc1ccc(C(=[OH+])C(=O)CO)cc1	810
H	O=CC(=O)CO	O=C(C=[OH+])CO	756
carbamoyl	NC(=O)C(=O)C(=O)CO	NC(=O)C(=[OH+])C(=O)CO	767
difluoromethyl	O=C(CO)C(=O)C(F)F	O=C(CO)C(=[OH+])C(F)F	741
cyclobutyl	O=C(CO)C(=O)C1CCC1	O=C(CO)C(=[OH+])C1CCC1	823